Electron affinities of radicals (calculated, gas phase, 298.15 K, ±0.6 kcal/mol)

| radical | anion | electron affinity (kcal/mol) |
| --- | --- | --- |
| C=COC(C=CC([O])=O)c1cccs1 | C=COC(C=CC(=O)[O-])c1cccs1 | 87.8 |